Proton affinities of CC(C)c1coc(C(C)C)n1, computed (isolated molecules, 298.15 K, from a machine-learned potential, ±2 kJ/mol)

ion formed,atom,proton affinity (kJ/mol)
CC(C)c1coc(C(C)C)[nH+]1,N,940.8